# Electron affinities of radicals, computed (gas phase, 298.15 K, ±1.8 kJ/mol)

radical: anion | electron affinity (kJ/mol)
C[CH]C(=O)OC: C[CH-]C(=O)OC | 138